## Computed conformers (isolated molecules, atoms numbered as in the SMILES, hydrogens last, ±0.1 kcal/mol)

### CN([C@@H]1CCCc2ncsc2CC1)[C@H]1CCC[C@@H]1CCO

| conformer | shape | energy above the lowest (kcal/mol) |
| --- | --- | --- |
| 1 | C1-N2-C3-C4 -65°; C1-N2-C14-C15 -59°; C17-C18-C19-C20 -173°; C18-C19-C20-O21 -42°; C19-C20-O21-H49 74°; hydrogen bond O21-H···N2 1.99 Å | 0.00 |
| 2 | C1-N2-C3-C4 50°; C1-N2-C14-C15 -65°; C17-C18-C19-C20 68°; C18-C19-C20-O21 62°; C19-C20-O21-H49 179° | 0.85 |
| 3 | C1-N2-C3-C4 47°; C1-N2-C14-C15 41°; C17-C18-C19-C20 -74°; C18-C19-C20-O21 172°; C19-C20-O21-H49 65°; hydrogen bond O21-H···N8 2.06 Å | 1.10 |
| 4 | C1-N2-C3-C4 -175°; C1-N2-C14-C15 -71°; C17-C18-C19-C20 -81°; C18-C19-C20-O21 -80°; C19-C20-O21-H49 32°; hydrogen bond O21-H···N2 1.90 Å | 1.58 |
| 5 | C1-N2-C3-C4 -69°; C1-N2-C14-C15 -61°; C17-C18-C19-C20 64°; C18-C19-C20-O21 176°; C19-C20-O21-H49 58° | 2.46 |

### Cc1ccc(CN(C)/C=C\c2ccncc2)cc1

| conformer | shape | energy above the lowest (kcal/mol) |
| --- | --- | --- |
| 1 | C4-C5-C6-N7 103°; C5-C6-N7-C8 -71°; C6-N7-C9-C10 -145°; C9-C10-C11-C12 43° | 0.00 |
| 2 | C4-C5-C6-N7 62°; C5-C6-N7-C8 69°; C6-N7-C9-C10 150°; C9-C10-C11-C12 145° | 0.02 |
| 3 | C4-C5-C6-N7 -164°; C5-C6-N7-C8 76°; C6-N7-C9-C10 44°; C9-C10-C11-C12 27° | 0.26 |
| 4 | C4-C5-C6-N7 -176°; C5-C6-N7-C8 82°; C6-N7-C9-C10 41°; C9-C10-C11-C12 30° | 0.41 |
| 5 | C4-C5-C6-N7 110°; C5-C6-N7-C8 -57°; C6-N7-C9-C10 47°; C9-C10-C11-C12 -155° | 0.91 |

### C[Si@@](CN)(C/C=N/O)c1nncn1C(=O)O

| conformer | shape | energy above the lowest (kcal/mol) |
| --- | --- | --- |
| 1 | C1-Si2-C3-N4 74°; Si2-C3-N4-H22 76°; C1-Si2-C5-C6 -176°; Si2-C5-C6-N7 95°; C6-N7-O8-H27 -176° | 0.00 |
| 2 | C1-Si2-C3-N4 73°; Si2-C3-N4-H22 -167°; C1-Si2-C5-C6 -174°; Si2-C5-C6-N7 95°; C6-N7-O8-H27 -176° | 1.46 |
| 3 | C1-Si2-C3-N4 175°; Si2-C3-N4-H22 -172°; C1-Si2-C5-C6 -76°; Si2-C5-C6-N7 98°; C6-N7-O8-H27 -178° | 1.53 |
| 4 | C1-Si2-C3-N4 138°; Si2-C3-N4-H22 76°; C1-Si2-C5-C6 167°; Si2-C5-C6-N7 -96°; C6-N7-O8-H27 171°; hydrogen bond N4-H···O15 2.14 Å | 1.68 |
| 5 | C1-Si2-C3-N4 -146°; Si2-C3-N4-H22 180°; C1-Si2-C5-C6 -175°; Si2-C5-C6-N7 94°; C6-N7-O8-H27 -175° | 1.73 |

### C[Si@@](CN)(C/C=N\O)c1nncn1C(=O)O

| conformer | shape | energy above the lowest (kcal/mol) |
| --- | --- | --- |
| 1 | C1-Si2-C3-N4 -130°; Si2-C3-N4-H22 -174°; C1-Si2-C5-C6 -63°; Si2-C5-C6-N7 89°; C6-N7-O8-H27 177°; hydrogen bond O16-H···N4 1.61 Å | 0.00 |
| 2 | C1-Si2-C3-N4 176°; Si2-C3-N4-H22 70°; C1-Si2-C5-C6 45°; Si2-C5-C6-N7 92°; C6-N7-O8-H27 174° | 1.45 |
| 3 | C1-Si2-C3-N4 175°; Si2-C3-N4-H22 -172°; C1-Si2-C5-C6 -73°; Si2-C5-C6-N7 91°; C6-N7-O8-H27 178° | 1.55 |
| 4 | C1-Si2-C3-N4 -81°; Si2-C3-N4-H22 63°; C1-Si2-C5-C6 -172°; Si2-C5-C6-N7 89°; C6-N7-O8-H27 178° | 2.10 |
| 5 | C1-Si2-C3-N4 68°; Si2-C3-N4-H22 -171°; C1-Si2-C5-C6 52°; Si2-C5-C6-N7 -91°; C6-N7-O8-H27 -178° | 2.36 |

### C#CC/C(=C/C=C)C(=O)c1ccc([N+](=O)[O-])cc1

| conformer | shape | energy above the lowest (kcal/mol) |
| --- | --- | --- |
| 1 | C2-C3-C4-C5 5°; C4-C5-C6-C7 178°; C3-C4-C8-O9 -43°; C4-C8-C10-C11 163°; C12-C13-N14-O15 -180° | 0.00 |
| 2 | C2-C3-C4-C5 117°; C4-C5-C6-C7 180°; C3-C4-C8-O9 -52°; C4-C8-C10-C11 164°; C12-C13-N14-O15 179° | 0.25 |
| 3 | C2-C3-C4-C5 -5°; C4-C5-C6-C7 -178°; C3-C4-C8-O9 116°; C4-C8-C10-C11 159°; C12-C13-N14-O15 -179° | 1.48 |
| 4 | C2-C3-C4-C5 129°; C4-C5-C6-C7 -177°; C3-C4-C8-O9 131°; C4-C8-C10-C11 -33°; C12-C13-N14-O15 -179° | 1.84 |

### CC(=S)C1CCC1

| conformer | shape | energy above the lowest (kcal/mol) |
| --- | --- | --- |
| 1 | C1-C2-C4-C5 34° | 0.00 |
| 2 | C1-C2-C4-C5 48° | 1.00 |